# Reaction energies, computed (isolated molecules, 298.15 K, ±0.03 eV)

{"reaction": "CC(=O)OC(CCN(C)C)Cc1ccccc1 + water (O) -> acetic acid (CC(=O)O) + CN(C)CCC(O)Cc1ccccc1", "delta_h_ev": 0.068, "delta_g_ev": -0.003, "log10_k": 0.1}
{"reaction": "CC(=O)OC(CCO)CCC=O + methylamine (CN) -> CN=CCCC(CCO)OC(C)=O + water (O)", "delta_h_ev": -0.083, "delta_g_ev": -0.026, "log10_k": 0.4}
{"reaction": "CC(=O)OC(CCS)CC(F)(F)F + chlorine (ClCl) -> CC(=O)OC(CC(S)Cl)CC(F)(F)F + hydrogen chloride (Cl)", "delta_h_ev": -1.220, "delta_g_ev": -1.168, "log10_k": 19.7}
{"reaction": "CC(=O)OC(CCS)CC1CC1 + chlorine (ClCl) -> CC(=O)OC(CCS)CC1(Cl)CC1 + hydrogen chloride (Cl)", "delta_h_ev": -1.328, "delta_g_ev": -1.233, "log10_k": 20.8}
{"reaction": "CC(=O)OC(CO)CCC(C)(C)C + chlorine (ClCl) -> CC(=O)OC(Cl)(CO)CCC(C)(C)C + hydrogen chloride (Cl)", "delta_h_ev": -1.295, "delta_g_ev": -1.254, "log10_k": 21.2}
{"reaction": "CC(=O)OC(CO)CCC=O + chlorine (ClCl) -> CC(=O)OC(CCC=O)C(O)Cl + hydrogen chloride (Cl)", "delta_h_ev": -1.422, "delta_g_ev": -1.387, "log10_k": 23.4}
{"reaction": "CC(=O)OCC(CCC#N)C(C)=O + water (O) -> CC(=O)OCC(CCC#N)C(C)(O)O", "delta_h_ev": -0.276, "delta_g_ev": 0.278, "log10_k": -4.7}
{"reaction": "CC(=O)OCC(CCC(=O)O)N(C)C -> CCC(COC(C)=O)N(C)C + carbon dioxide (O=C=O)", "delta_h_ev": -0.210, "delta_g_ev": -0.722, "log10_k": 12.2}